Calculated positions (Å), relaxed positions (Å), forces (eV/Å, ±0.009) and work on the way back, half of force times distance (eV), distorted molecules. Atoms in the order of the SMILES, hydrogens last

## C#C[C@@H](NC=O)C(=O)O

atom x y z x0 y0 z0 Fx Fy Fz work
C1 0.324 -2.645 -1.302 0.216 -2.551 -1.229 -2.834 12.691 5.957 0.967
C2 -0.077 -1.304 -0.709 -0.047 -1.520 -0.665 4.361 -22.774 -11.121 2.280
C3 -0.175 -0.235 -0.115 -0.327 -0.253 0.007 -6.309 9.368 9.807 0.993
N4 0.434 -0.089 1.221 0.432 -0.144 1.226 2.305 -1.582 -0.885 0.039
C5 0.055 0.908 2.151 0.114 0.850 2.099 10.788 -8.217 -1.022 0.583
O6 -0.898 1.387 1.941 -0.874 1.543 1.991 -12.402 7.990 -0.865 0.453
C7 -0.102 0.908 -0.930 -0.017 0.911 -0.943 5.364 4.119 -3.182 0.255
O8 0.962 1.571 -0.896 0.955 1.605 -0.873 -2.982 -0.539 -0.105 0.000
O9 -0.988 1.024 -1.929 -0.976 1.030 -1.869 0.455 1.548 -0.327 -0.002
H10 0.360 -3.533 -1.815 0.435 -3.465 -1.722 -0.180 -1.598 -0.972 -0.106
H11 -1.488 -0.067 0.083 -1.386 -0.188 0.254 2.569 -0.779 0.138 0.190
H12 1.362 -0.543 1.229 1.365 -0.518 1.239 -0.801 0.666 0.338 0.009
H13 0.795 0.927 2.927 0.828 0.940 2.928 0.292 0.608 1.125 0.009
H14 -0.646 1.793 -2.491 -0.720 1.761 -2.445 -0.624 -1.501 1.115 0.073

Sum of the work: 5.743 eV. Energy above the relaxed shape: 6.552 eV

## CC#C/C=C\C=C/C1CCC1

atom x y z x0 y0 z0 Fx Fy Fz work
C1 0.151 3.184 4.527 0.152 3.179 4.535 -1.116 -0.991 0.611 0.004
C2 0.773 2.497 3.434 0.771 2.481 3.414 2.038 -2.150 -3.899 0.054
C3 1.303 1.906 2.458 1.283 1.901 2.483 -2.129 2.259 3.809 0.063
C4 1.936 1.233 1.412 1.925 1.227 1.407 -1.376 -1.344 -1.664 0.016
C5 1.287 0.476 0.452 1.284 0.501 0.468 0.042 1.443 1.831 0.033
C6 -0.157 0.308 0.424 -0.151 0.312 0.427 2.674 0.953 0.971 0.011
C7 -0.804 -0.389 -0.446 -0.820 -0.414 -0.486 -1.808 -2.402 -3.487 0.114
C8 -0.266 -1.153 -1.650 -0.254 -1.171 -1.631 1.199 -0.421 1.772 0.028
C9 -0.824 -0.932 -3.033 -0.850 -0.926 -3.043 -1.876 0.229 -0.146 0.026
C10 -0.709 -2.441 -3.309 -0.688 -2.435 -3.327 1.647 0.764 -0.100 0.020
C11 -0.651 -2.671 -1.801 -0.655 -2.660 -1.801 -0.913 0.853 0.236 0.007
H12 -0.652 2.554 4.962 -0.658 2.588 4.958 0.319 0.409 -0.287 0.007
H13 -0.263 4.127 4.256 -0.258 4.136 4.214 -0.381 0.679 -0.388 0.010
H14 0.843 3.357 5.309 0.882 3.369 5.318 0.822 0.191 0.815 0.021
H15 2.984 1.307 1.358 3.003 1.313 1.358 1.184 0.086 -0.059 0.012
H16 1.890 0.022 -0.287 1.889 0.034 -0.298 0.458 -0.426 -0.637 0.001
H17 -0.694 0.799 1.170 -0.715 0.807 1.208 -0.733 0.744 1.267 0.035
H18 -1.885 -0.476 -0.383 -1.901 -0.467 -0.393 -0.038 0.165 0.172 0.000
H19 0.841 -1.093 -1.662 0.831 -1.084 -1.678 -0.540 0.004 -0.127 0.004
H20 -0.346 -0.215 -3.676 -0.341 -0.215 -3.688 0.240 0.201 -0.308 0.002
H21 -1.902 -0.662 -2.942 -1.903 -0.651 -2.967 0.620 -0.045 -0.130 0.001
H22 0.270 -2.615 -3.771 0.279 -2.649 -3.778 -0.170 -0.232 0.086 0.003
H23 -1.451 -2.911 -3.891 -1.467 -2.932 -3.899 -0.908 -0.544 -0.566 0.015
H24 -1.662 -2.851 -1.403 -1.657 -2.829 -1.407 0.311 0.057 -0.020 0.001
H25 0.026 -3.396 -1.409 0.018 -3.413 -1.397 0.432 -0.484 0.251 0.004

Sum of the work: 0.492 eV. Energy above the relaxed shape: 0.494 eV